## Reaction thermochemistry (calculated, gas phase, 298.15 K, ±2 to 5 kJ/mol)

{"reaction": "c1ccc2nnc(SCC3CCCCC3)cc2c1 + O[N+](=O)[O-] (nitric acid) -> O=[N+]([O-])c1ccc2nnc(SCC3CCCCC3)cc2c1 + O (water)", "type": "nitration of the aromatic ring with nitric acid", "delta_h_kj_per_mol": -120}
{"reaction": "c1ccc2nnc(SCC3CCCCC3)cc2c1 + OO (hydrogen peroxide) -> O=S(CC1CCCCC1)c1cc2ccccc2nn1 + O (water)", "type": "oxidation of the sulfur atom with hydrogen peroxide", "delta_h_kj_per_mol": -207}
{"reaction": "CON1CCN(C(F)(F)F)CC1 + ClCl (chlorine) -> CON1CCN(C(F)(F)F)CC1Cl + Cl (hydrogen chloride)", "type": "chlorination of a saturated carbon", "delta_h_kj_per_mol": -131}
{"reaction": "CON1CCN(C(F)(F)F)CC1 + ClCl (chlorine) -> CON1CCN(C(F)(F)F)C(Cl)C1 + Cl (hydrogen chloride)", "type": "chlorination of a saturated carbon", "delta_h_kj_per_mol": -128}
{"reaction": "CC(CF)CC#N + O (water) -> CC(CF)CC(N)=O", "type": "addition of water to the C≡N bond", "delta_h_kj_per_mol": -72}
{"reaction": "CC(CF)CC#N + C (methane) -> C#N (hydrogen cyanide) + CCC(C)CF", "type": "exchange of groups with methane", "delta_h_kj_per_mol": 46}
{"reaction": "CSc1ccc2ccc(Cl)cc2n1 + OO (hydrogen peroxide) -> CS(=O)c1ccc2ccc(Cl)cc2n1 + O (water)", "type": "oxidation of the sulfur atom with hydrogen peroxide", "delta_h_kj_per_mol": -198}
{"reaction": "CSc1ccc2ccc(Cl)cc2n1 + O[N+](=O)[O-] (nitric acid) -> CSc1cc([N+](=O)[O-])c2ccc(Cl)cc2n1 + O (water)", "type": "nitration of the aromatic ring with nitric acid", "delta_h_kj_per_mol": -102}
{"reaction": "CCc1ccc2ccc(NC(C)=O)cc2n1 + ClCl (chlorine) -> CCc1ccc2ccc(NC(=O)CCl)cc2n1 + Cl (hydrogen chloride)", "type": "chlorination of a saturated carbon", "delta_h_kj_per_mol": -112}
{"reaction": "CCc1ccc2ccc(NC(C)=O)cc2n1 + O (water) -> CC(=O)O (acetic acid) + CCc1ccc2ccc(N)cc2n1", "type": "hydrolysis of the C(=O)-N bond", "delta_h_kj_per_mol": 4}
{"reaction": "C=Cc1cccc(-c2ccc([N+](=O)[O-])cc2)c1 + 3 [H][H] (hydrogen) -> C=Cc1cccc(-c2ccc(N)cc2)c1 + 2 O (water)", "type": "reduction of the nitro group with hydrogen", "delta_h_kj_per_mol": -457}
{"reaction": "C=Cc1cccc(-c2ccc([N+](=O)[O-])cc2)c1 + O (water) -> O=[N+]([O-])c1ccc(-c2cccc(CCO)c2)cc1", "type": "addition of water to the C=C bond", "delta_h_kj_per_mol": -31}
{"reaction": "OB(O)C1CCC1 (dihydroxyborylcyclobutane) + [H][H] (hydrogen) -> CCC(C)B(O)O", "type": "opening of the four-membered ring with hydrogen", "delta_h_kj_per_mol": -147}
{"reaction": "OB(O)C1CCC1 (dihydroxyborylcyclobutane) + ClCl (chlorine) -> OB(O)C1CCC1Cl + Cl (hydrogen chloride)", "type": "chlorination of a saturated carbon", "delta_h_kj_per_mol": -144}
{"reaction": "Cc1oc(CN)cc1C(N)=O + O (water) -> Cc1oc(CN)cc1C(=O)O + N (ammonia)", "type": "hydrolysis of the C(=O)-N bond", "delta_h_kj_per_mol": 0}
{"reaction": "Cc1oc(CN)cc1C(N)=O + ClCl (chlorine) -> Cc1oc(C(N)Cl)cc1C(N)=O + Cl (hydrogen chloride)", "type": "chlorination of a saturated carbon", "delta_h_kj_per_mol": -136}